# Isomers (calculated, gas phase, 298.15 K)

## C7H10O4 (±0.2 kcal/mol)

isomer: relative enthalpy (kcal/mol)
CC(=O)[C@H]1COC(=O)[C@@H]1CO: 0.0
CC(=O)[C@H]1COC(=O)[C@H]1CO: 2.3

## C12H20N2O2 (±0.3 kcal/mol)

O=C(OC1CCNCC1)[C@]12CC[C@H]1CCN2: 0.0
O=C(OC1CCNCC1)[C@]12CC[C@@H]1CCN2: 25.9

## C7H16O2SSi (±0.2 kcal/mol)

C[S@](=O)[C@H](C=O)C[Si](C)(C)C: 0.0
C[S@](=O)[C@@H](C=O)C[Si](C)(C)C: 0.4

## C6H11NO2 (±0.19 kcal/mol)

CN(C)CC(=O)/C=C\O: 0.0
CN(C)CC(=O)/C=C/O: 8.0

## C13H11NO3 (±0.7 kcal/mol)

O=[N+]([O-])c1ccc(C/C=C/c2ccco2)cc1: 0.0
O=C/C=C/C=C/C=C/c1ccc([N+](=O)[O-])cc1: 8.4

## C7H8O4 (±0.5 kcal/mol)

C=C(/C=C/C(=O)O)CC(=O)O: 0.0
C=C[C@H]1COC(=O)[C@@H]1C(=O)O: 1.5
CC(=O)C(=C=O)CCC(=O)O: 3.4
C=C(/C=C/C(=O)O)C(=O)OC: 11.3
C=C(/C=C/C(=O)OC)C(=O)O: 12.4
C#C[C@H](CC(=O)O)OC(C)=O: 26.6
COC(=O)CC#CCC(=O)O: 27.9
C=C(CO/C=C/C=O)C(=O)O: 31.3
C=C[C@H](C=O)OC(=O)CC=O: 32.6
O=C[C@H]1COC(=O)[C@@H]1[C@@H]1CO1: 37.6
CC(=O)OCC(=C=O)[C@H]1CO1: 49.2
COC(=O)CC#COC(C)=O: 49.6

## C14H18N4O (±0.3 kcal/mol)

CC[C@@H]1[C@H](C(=O)c2cccnc2N)CCN[C@H]1C#N: 0.0
CC[C@H]1[C@H](C(=O)c2cccnc2N)CCN[C@H]1C#N: 0.7
CC[C@H]1[C@H](C#N)NCC[C@@H]1C(=O)c1cccnc1N: 2.1
CC[C@H]1[C@@H](C#N)NCC[C@H]1C(=O)c1cccnc1N: 4.7

## C14H18F3NOS (±0.9 kcal/mol)

OCCc1ccc(C(F)(F)F)c(CN[C@H]2CCCS2)c1: 0.0
FC(F)(F)Oc1cscc1CCC[C@H]1C[C@@H]2CC[C@@H]2N1: 25.4